Conformers of CN[C@H]1NCO[C@@](NC)(NN)[C@@H]1F, computed (isolated molecules, atoms numbered as in the SMILES, hydrogens last, ±0.004 eV)

conformer,shape,energy above the lowest (eV)
1,C1-N2-C3-N4 74°; O6-C7-N8-C9 66°; O6-C7-N10-N11 61°; C7-N10-N11-H27 -61°; N2 on C3 equatorial; N8 on C7 axial; N10 on C7 equatorial; F13 on C12 equatorial,0.000
2,C1-N2-C3-N4 71°; O6-C7-N8-C9 -178°; O6-C7-N10-N11 -66°; C7-N10-N11-H27 93°; hydrogen bond N11-H···N8 2.23 Å,0.099
3,C1-N2-C3-N4 62°; O6-C7-N8-C9 46°; O6-C7-N10-N11 -174°; C7-N10-N11-H27 68°,0.147
4,C1-N2-C3-N4 165°; O6-C7-N8-C9 164°; O6-C7-N10-N11 -46°; C7-N10-N11-H27 -85°; hydrogen bond N10-H···N2 2.28 Å,0.269
5,C1-N2-C3-N4 171°; O6-C7-N8-C9 -46°; O6-C7-N10-N11 -46°; C7-N10-N11-H27 -86°; hydrogen bond N11-H···O6 2.29 Å,0.286